Conformers, calculated (gas phase, atoms numbered as in the SMILES, hydrogens last, ±0.1 kcal/mol)

C=CCOC(=O)[C@@H](N)C#N

conformer	shape	ΔE (kcal/mol)
1	C1-C2-C3-O4 -124°; C2-C3-O4-C5 -179°; C3-O4-C5-O6 -3°; O4-C5-C7-N8 157°; C5-C7-N8-H17 44°	0.00
2	C1-C2-C3-O4 124°; C2-C3-O4-C5 176°; C3-O4-C5-O6 -2°; O4-C5-C7-N8 155°; C5-C7-N8-H17 165°	0.12
3	C1-C2-C3-O4 -116°; C2-C3-O4-C5 87°; C3-O4-C5-O6 0°; O4-C5-C7-N8 160°; C5-C7-N8-H17 162°	0.16
4	C1-C2-C3-O4 1°; C2-C3-O4-C5 178°; C3-O4-C5-O6 -2°; O4-C5-C7-N8 157°; C5-C7-N8-H17 45°	0.28
5	C1-C2-C3-O4 -124°; C2-C3-O4-C5 -177°; C3-O4-C5-O6 -3°; O4-C5-C7-N8 175°; C5-C7-N8-H17 -58°	0.45

C=CCOC(=O)[C@@H](N)C=O

conformer	shape	ΔE (kcal/mol)
1	C1-C2-C3-O4 122°; C2-C3-O4-C5 177°; C3-O4-C5-O6 -1°; O4-C5-C7-N8 172°; C5-C7-N8-H17 4°; hydrogen bond N8-H···O6 2.24 Å; hydrogen bond N8-H···O10 2.20 Å	0.00
2	C1-C2-C3-O4 -122°; C2-C3-O4-C5 -174°; C3-O4-C5-O6 0°; O4-C5-C7-N8 174°; C5-C7-N8-H17 121°; hydrogen bond N8-H···O10 2.20 Å; hydrogen bond N8-H···O6 2.24 Å	0.08
3	C1-C2-C3-O4 0°; C2-C3-O4-C5 -177°; C3-O4-C5-O6 0°; O4-C5-C7-N8 173°; C5-C7-N8-H17 5°; hydrogen bond N8-H···O6 2.23 Å; hydrogen bond N8-H···O10 2.21 Å	0.22
4	C1-C2-C3-O4 123°; C2-C3-O4-C5 177°; C3-O4-C5-O6 -5°; O4-C5-C7-N8 158°; C5-C7-N8-H17 -79°	1.39
5	C1-C2-C3-O4 116°; C2-C3-O4-C5 80°; C3-O4-C5-O6 -1°; O4-C5-C7-N8 -13°; C5-C7-N8-H17 142°	1.39